Bond dissociation enthalpies (computed, gas phase, 298.15 K, machine-learned potential, ±0.6 kcal/mol)

**N#CCNC(=O)c1cccc(C(F)(F)F)c1**

bond: radicals formed; bond dissociation enthalpy (kcal/mol)
C-F: N#CCNC(=O)c1cccc([C](F)F)c1 + [F]; 119.0
C-H: N#CCNC(=O)c1cc[c]c(C(F)(F)F)c1 + [H]; 114.5
C-H: N#CCNC(=O)c1c[c]cc(C(F)(F)F)c1 + [H]; 113.7
C-H: N#CCNC(=O)c1[c]c(C(F)(F)F)ccc1 + [H]; 112.3
C-H: N#CCNC(=O)c1[c]ccc(C(F)(F)F)c1 + [H]; 111.7
C-C: N#CCNC(=O)c1c[c]ccc1 + F[C](F)F; 110.0
C-C: [C]#N + [CH2]NC(=O)c1cccc(C(F)(F)F)c1; 109.3
N-H: N#CC[N]C(=O)c1cccc(C(F)(F)F)c1 + [H]; 107.3
C-C: N#CCN[C]=O + FC(F)(F)c1c[c]ccc1; 102.2
C-N: N#CC[NH] + O=[C]c1cccc(C(F)(F)F)c1; 96.4
C-H: N#C[CH]NC(=O)c1cccc(C(F)(F)F)c1 + [H]; 84.9
C-N: [CH2]C#N + [NH]C(=O)c1cccc(C(F)(F)F)c1; 83.6

**N#CCNC(=O)c1cccc(C2CC2)c1**

C-C: N#CCNC(=O)c1c[c]ccc1 + [CH]1CC1; 113.3
C-H: N#CCNC(=O)c1c[c]cc(C2CC2)c1 + [H]; 112.7
C-H: N#CCNC(=O)c1cc[c]c(C2CC2)c1 + [H]; 112.4
C-H: N#CCNC(=O)c1[c]ccc(C2CC2)c1 + [H]; 111.2
C-H: N#CCNC(=O)c1[c]c(C2CC2)ccc1 + [H]; 110.5
C-C: [C]#N + [CH2]NC(=O)c1cccc(C2CC2)c1; 109.4
C-H: N#CCNC(=O)c1cccc(C2[CH]C2)c1 + [H]; 108.4
N-H: N#CC[N]C(=O)c1cccc(C2CC2)c1 + [H]; 106.7
C-C: N#CCN[C]=O + [c]1cccc(C2CC2)c1; 102.7
C-H: N#CCNC(=O)c1cccc([C]2CC2)c1 + [H]; 97.9
C-N: N#CC[NH] + O=[C]c1cccc(C2CC2)c1; 95.8
C-H: N#C[CH]NC(=O)c1cccc(C2CC2)c1 + [H]; 84.0
C-N: [CH2]C#N + [NH]C(=O)c1cccc(C2CC2)c1; 83.6

**N#CCNC(=O)c1cccc(F)c1**

C-F: N#CCNC(=O)c1c[c]ccc1 + [F]; 126.4
C-H: N#CCNC(=O)c1cc[c]c(F)c1 + [H]; 115.7
C-H: N#CCNC(=O)c1[c]c(F)ccc1 + [H]; 113.8
C-H: N#CCNC(=O)c1c[c]cc(F)c1 + [H]; 113.5
C-H: N#CCNC(=O)c1[c]ccc(F)c1 + [H]; 112.0
C-C: [C]#N + [CH2]NC(=O)c1cccc(F)c1; 109.5
N-H: N#CC[N]C(=O)c1cccc(F)c1 + [H]; 107.1
C-C: N#CCN[C]=O + Fc1c[c]ccc1; 102.1
C-N: N#CC[NH] + O=[C]c1cccc(F)c1; 96.2
C-H: N#C[CH]NC(=O)c1cccc(F)c1 + [H]; 84.5
C-N: [CH2]C#N + [NH]C(=O)c1cccc(F)c1; 83.6

**N#CCNC(=O)c1cccc(S)c1**

C-H: N#CCNC(=O)c1cc[c]c(S)c1 + [H]; 113.4
C-H: N#CCNC(=O)c1c[c]cc(S)c1 + [H]; 113.1
C-H: N#CCNC(=O)c1[c]c(S)ccc1 + [H]; 111.8
C-H: N#CCNC(=O)c1[c]ccc(S)c1 + [H]; 111.6
C-C: [C]#N + [CH2]NC(=O)c1cccc(S)c1; 109.5
N-H: N#CC[N]C(=O)c1cccc(S)c1 + [H]; 107.0
C-C: N#CCN[C]=O + Sc1c[c]ccc1; 102.4
C-N: N#CC[NH] + O=[C]c1cccc(S)c1; 96.1
C-S: N#CCNC(=O)c1c[c]ccc1 + [SH]; 88.0
C-H: N#C[CH]NC(=O)c1cccc(S)c1 + [H]; 84.2
C-N: [CH2]C#N + [NH]C(=O)c1cccc(S)c1; 83.6
S-H: N#CCNC(=O)c1cccc([S])c1 + [H]; 81.0

**N#Cc1cccc(C(=O)NCC(N)=O)c1**

C-C: [C]#N + NC(=O)CNC(=O)c1c[c]ccc1; 133.0
C-H: N#Cc1[c]ccc(C(=O)NCC(N)=O)c1 + [H]; 114.7
N-H: N#Cc1cccc(C(=O)NCC([NH])=O)c1 + [H]; 113.7
C-H: N#Cc1c[c]cc(C(=O)NCC(N)=O)c1 + [H]; 113.5
C-H: N#Cc1[c]c(C(=O)NCC(N)=O)ccc1 + [H]; 113.2
C-H: N#Cc1cc[c]c(C(=O)NCC(N)=O)c1 + [H]; 112.0
N-H: N#Cc1cccc(C(=O)[N]CC(N)=O)c1 + [H]; 107.7
C-N: N#Cc1cccc(C(=O)NC[C]=O)c1 + [NH2]; 102.2
C-C: N#Cc1c[c]ccc1 + NC(=O)CN[C]=O; 102.2
C-N: N#Cc1cccc([C]=O)c1 + [NH]CC(N)=O; 96.8
C-N: N#Cc1cccc(C([NH])=O)c1 + [CH2]C(N)=O; 93.3
C-H: N#Cc1cccc(C(=O)N[CH]C(N)=O)c1 + [H]; 84.9
C-C: [CH2]NC(=O)c1cccc(C#N)c1 + N[C]=O; 82.1

**N#Cc1cccc(C(=O)NCC2CC2)c1**

C-C: [C]#N + O=C(NCC1CC1)c1c[c]ccc1; 133.4
C-H: N#Cc1[c]ccc(C(=O)NCC2CC2)c1 + [H]; 114.7
C-H: N#Cc1c[c]cc(C(=O)NCC2CC2)c1 + [H]; 113.5
C-H: N#Cc1[c]c(C(=O)NCC2CC2)ccc1 + [H]; 112.5
C-H: N#Cc1cc[c]c(C(=O)NCC2CC2)c1 + [H]; 111.6
C-H: N#Cc1cccc(C(=O)NCC2[CH]C2)c1 + [H]; 109.2
C-H: N#Cc1cccc(C(=O)NC[C]2CC2)c1 + [H]; 106.8
N-H: N#Cc1cccc(C(=O)[N]CC2CC2)c1 + [H]; 106.4
C-C: N#Cc1c[c]ccc1 + O=[C]NCC1CC1; 101.2
C-N: N#Cc1cccc([C]=O)c1 + [NH]CC1CC1; 97.7
C-N: N#Cc1cccc(C([NH])=O)c1 + [CH2]C1CC1; 92.9
C-C: [CH2]NC(=O)c1cccc(C#N)c1 + [CH]1CC1; 92.6
C-H: N#Cc1cccc(C(=O)N[CH]C2CC2)c1 + [H]; 92.1

**N#Cc1cccc(C(=O)NCC=O)c1**

C-C: [C]#N + O=CCNC(=O)c1c[c]ccc1; 132.9
C-H: N#Cc1[c]ccc(C(=O)NCC=O)c1 + [H]; 114.8
C-H: N#Cc1c[c]cc(C(=O)NCC=O)c1 + [H]; 113.5
C-H: N#Cc1[c]c(C(=O)NCC=O)ccc1 + [H]; 113.0
C-H: N#Cc1cc[c]c(C(=O)NCC=O)c1 + [H]; 111.7
N-H: N#Cc1cccc(C(=O)[N]CC=O)c1 + [H]; 109.1
C-C: N#Cc1c[c]ccc1 + O=[C]NCC=O; 102.0
C-N: N#Cc1cccc([C]=O)c1 + [NH]CC=O; 98.3
C-H: N#Cc1cccc(C(=O)NC[C]=O)c1 + [H]; 92.1
C-N: N#Cc1cccc(C([NH])=O)c1 + [CH2]C=O; 88.8
C-H: N#Cc1cccc(C(=O)N[CH]C=O)c1 + [H]; 80.5
C-C: [CH2]NC(=O)c1cccc(C#N)c1 + [CH]=O; 77.6

**N#Cc1cccc(C(=O)NCCN)c1**

C-C: [C]#N + NCCNC(=O)c1c[c]ccc1; 133.6
C-H: N#Cc1[c]ccc(C(=O)NCCN)c1 + [H]; 114.6
C-H: N#Cc1c[c]cc(C(=O)NCCN)c1 + [H]; 113.4
C-H: N#Cc1[c]c(C(=O)NCCN)ccc1 + [H]; 112.9
C-H: N#Cc1cc[c]c(C(=O)NCCN)c1 + [H]; 112.0
N-H: N#Cc1cccc(C(=O)[N]CCN)c1 + [H]; 107.5
C-C: N#Cc1c[c]ccc1 + NCCN[C]=O; 101.7
N-H: N#Cc1cccc(C(=O)NCC[NH])c1 + [H]; 100.5
C-N: N#Cc1cccc([C]=O)c1 + [NH]CCN; 98.8
C-N: N#Cc1cccc(C([NH])=O)c1 + [CH2]CN; 98.0
C-H: N#Cc1cccc(C(=O)NC[CH]N)c1 + [H]; 92.0
C-H: N#Cc1cccc(C(=O)N[CH]CN)c1 + [H]; 92.0
C-N: [CH2]CNC(=O)c1cccc(C#N)c1 + [NH2]; 88.7
C-C: [CH2]NC(=O)c1cccc(C#N)c1 + [CH2]N; 78.5